Conformers, calculated (gas phase, atoms numbered as in the SMILES, hydrogens last, machine-learned potential, ±0.1 kcal/mol)

O/C(=C/c1ccccc1)CC(F)(F)F

conformer: shape | ΔE (kcal/mol)
1: H15-O1-C2-C3 -5°; C2-C3-C4-C5 135°; O1-C2-C10-C11 -70°; C2-C10-C11-F12 68° | 0.00
2: H15-O1-C2-C3 162°; C2-C3-C4-C5 -134°; O1-C2-C10-C11 69°; C2-C10-C11-F12 -180° | 0.32
3: H15-O1-C2-C3 0°; C2-C3-C4-C5 -61°; O1-C2-C10-C11 77°; C2-C10-C11-F12 178° | 1.11
4: H15-O1-C2-C3 160°; C2-C3-C4-C5 127°; O1-C2-C10-C11 62°; C2-C10-C11-F12 -63° | 1.13

O/C(=C\c1ccccc1)CC(F)(F)F

1: H15-O1-C2-C3 -7°; C2-C3-C4-C5 -45°; O1-C2-C10-C11 -84°; C2-C10-C11-F12 57° | 0.00
2: H15-O1-C2-C3 -5°; C2-C3-C4-C5 -46°; O1-C2-C10-C11 179°; C2-C10-C11-F12 -179° | 0.66
3: H15-O1-C2-C3 165°; C2-C3-C4-C5 1°; O1-C2-C10-C11 66°; C2-C10-C11-F12 59° | 0.67
4: H15-O1-C2-C3 178°; C2-C3-C4-C5 -179°; O1-C2-C10-C11 179°; C2-C10-C11-F12 62° | 3.83

COC(=O)n1cc(CS[C@H]2N[C@H]3CCC[C@H]32)nc1SC(F)(F)F

1: C1-O2-C3-O4 2°; O2-C3-N5-C6 -180°; C6-C7-C8-S9 -74°; C7-C8-S9-C10 -63°; C8-S9-C10-N11 77° | 0.00
2: C1-O2-C3-O4 0°; O2-C3-N5-C6 -1°; C6-C7-C8-S9 104°; C7-C8-S9-C10 -71°; C8-S9-C10-N11 179° | 0.74
3: C1-O2-C3-O4 3°; O2-C3-N5-C6 -170°; C6-C7-C8-S9 37°; C7-C8-S9-C10 67°; C8-S9-C10-N11 61° | 1.85
4: C1-O2-C3-O4 -1°; O2-C3-N5-C6 -11°; C6-C7-C8-S9 -96°; C7-C8-S9-C10 60°; C8-S9-C10-N11 65° | 2.53
5: C1-O2-C3-O4 0°; O2-C3-N5-C6 -4°; C6-C7-C8-S9 87°; C7-C8-S9-C10 57°; C8-S9-C10-N11 55° | 2.82

COC(=O)n1cc(CS[C@H]2N[C@H]3CCC[C@@H]32)nc1SC(F)(F)F

1: C1-O2-C3-O4 0°; O2-C3-N5-C6 -3°; C6-C7-C8-S9 99°; C7-C8-S9-C10 61°; C8-S9-C10-N11 52° | 0.00
2: C1-O2-C3-O4 1°; O2-C3-N5-C6 10°; C6-C7-C8-S9 -25°; C7-C8-S9-C10 -78°; C8-S9-C10-N11 -60° | 1.64
3: C1-O2-C3-O4 1°; O2-C3-N5-C6 0°; C6-C7-C8-S9 -114°; C7-C8-S9-C10 53°; C8-S9-C10-N11 168° | 1.81
4: C1-O2-C3-O4 0°; O2-C3-N5-C6 2°; C6-C7-C8-S9 -96°; C7-C8-S9-C10 -67°; C8-S9-C10-N11 -173° | 1.89
5: C1-O2-C3-O4 -1°; O2-C3-N5-C6 1°; C6-C7-C8-S9 -82°; C7-C8-S9-C10 -64°; C8-S9-C10-N11 82° | 2.98